**Electron affinities of radicals, computed (gas phase, 298.15 K, ±0.5 kcal/mol)**

| radical | anion | electron affinity (kcal/mol) |
| --- | --- | --- |
| CC[C]1CC(C(N)=O)CCC1=O | CC[C-]1CC(C(N)=O)CCC1=O | 40.1 |
| CCC1C[C](C(N)=O)CCC1=O | CCC1C[C-](C(N)=O)CCC1=O | 40.8 |
| CCC1CC(C(N)=O)C[CH]C1=O | CCC1CC(C(N)=O)C[CH-]C1=O | 43.2 |
| CCC1CC(C([NH])=O)CCC1=O | CCC1CC(C([NH-])=O)CCC1=O | 75.4 |